Calculated conformers (isolated molecules, atoms numbered as in the SMILES, hydrogens last, from a machine-learned potential, ±0.1 kcal/mol)

O=CC[C@@H](CCl)CCCO:

conformer,shape,energy above the lowest (kcal/mol)
1,O1-C2-C3-C4 3°; C2-C3-C4-C5 66°; C3-C4-C5-Cl6 66°; C3-C4-C7-C8 180°; C4-C7-C8-C9 -174°,0.00
2,O1-C2-C3-C4 95°; C2-C3-C4-C5 164°; C3-C4-C5-Cl6 -67°; C3-C4-C7-C8 -65°; C4-C7-C8-C9 114°; hydrogen bond O10-H···O1 1.94 Å,1.50
3,O1-C2-C3-C4 2°; C2-C3-C4-C5 -63°; C3-C4-C5-Cl6 -58°; C3-C4-C7-C8 55°; C4-C7-C8-C9 56°,1.84
4,O1-C2-C3-C4 7°; C2-C3-C4-C5 -65°; C3-C4-C5-Cl6 -164°; C3-C4-C7-C8 55°; C4-C7-C8-C9 61°,2.00
5,O1-C2-C3-C4 -5°; C2-C3-C4-C5 166°; C3-C4-C5-Cl6 -66°; C3-C4-C7-C8 -65°; C4-C7-C8-C9 178°,2.49

O=CC[C@@H](CCl)COc1ccccc1:

conformer,shape,energy above the lowest (kcal/mol)
1,O1-C2-C3-C4 4°; C2-C3-C4-C5 67°; C3-C4-C5-Cl6 60°; C3-C4-C7-O8 176°; C4-C7-O8-C9 179°,0.00
2,O1-C2-C3-C4 -3°; C2-C3-C4-C5 167°; C3-C4-C5-Cl6 -66°; C3-C4-C7-O8 -63°; C4-C7-O8-C9 -180°,0.04
3,O1-C2-C3-C4 -5°; C2-C3-C4-C5 166°; C3-C4-C5-Cl6 -174°; C3-C4-C7-O8 -61°; C4-C7-O8-C9 -180°,0.31
4,O1-C2-C3-C4 1°; C2-C3-C4-C5 74°; C3-C4-C5-Cl6 -173°; C3-C4-C7-O8 -59°; C4-C7-O8-C9 180°,0.43
5,O1-C2-C3-C4 -2°; C2-C3-C4-C5 160°; C3-C4-C5-Cl6 59°; C3-C4-C7-O8 175°; C4-C7-O8-C9 180°,0.52

O=CC[C@@H](CCl)Cc1ccc([N+](=O)[O-])cc1:

conformer,shape,energy above the lowest (kcal/mol)
1,O1-C2-C3-C4 4°; C2-C3-C4-C5 68°; C3-C4-C5-Cl6 63°; C3-C4-C7-C8 178°; C4-C7-C8-C9 103°,0.00
2,O1-C2-C3-C4 3°; C2-C3-C4-C5 68°; C3-C4-C5-Cl6 62°; C3-C4-C7-C8 64°; C4-C7-C8-C9 -109°,0.67
3,O1-C2-C3-C4 -4°; C2-C3-C4-C5 165°; C3-C4-C5-Cl6 -64°; C3-C4-C7-C8 165°; C4-C7-C8-C9 -70°,0.93
4,O1-C2-C3-C4 -1°; C2-C3-C4-C5 -64°; C3-C4-C5-Cl6 -62°; C3-C4-C7-C8 51°; C4-C7-C8-C9 -107°,0.99
5,O1-C2-C3-C4 3°; C2-C3-C4-C5 71°; C3-C4-C5-Cl6 -175°; C3-C4-C7-C8 -63°; C4-C7-C8-C9 91°,1.43

O=CC[C@@H](CCl)Cc1ccncc1:

conformer,shape,energy above the lowest (kcal/mol)
1,O1-C2-C3-C4 -6°; C2-C3-C4-C5 161°; C3-C4-C5-Cl6 61°; C3-C4-C7-C8 171°; C4-C7-C8-C9 -75°,0.00
2,O1-C2-C3-C4 4°; C2-C3-C4-C5 68°; C3-C4-C5-Cl6 62°; C3-C4-C7-C8 63°; C4-C7-C8-C9 67°,0.50
3,O1-C2-C3-C4 -1°; C2-C3-C4-C5 -63°; C3-C4-C5-Cl6 -61°; C3-C4-C7-C8 53°; C4-C7-C8-C9 70°,0.88
4,O1-C2-C3-C4 -4°; C2-C3-C4-C5 165°; C3-C4-C5-Cl6 -64°; C3-C4-C7-C8 166°; C4-C7-C8-C9 109°,0.94
5,O1-C2-C3-C4 -4°; C2-C3-C4-C5 169°; C3-C4-C5-Cl6 -176°; C3-C4-C7-C8 -57°; C4-C7-C8-C9 95°,1.06

O=CC[C@@H](CCl)OC(F)(F)F:

conformer,shape,energy above the lowest (kcal/mol)
1,O1-C2-C3-C4 3°; C2-C3-C4-C5 66°; C3-C4-C5-Cl6 55°; C3-C4-O7-C8 130°; C4-O7-C8-F9 178°,0.00
2,O1-C2-C3-C4 2°; C2-C3-C4-C5 67°; C3-C4-C5-Cl6 55°; C3-C4-O7-C8 106°; C4-O7-C8-F9 -178°,0.04
3,O1-C2-C3-C4 0°; C2-C3-C4-C5 73°; C3-C4-C5-Cl6 -174°; C3-C4-O7-C8 102°; C4-O7-C8-F9 -57°,0.89
4,O1-C2-C3-C4 5°; C2-C3-C4-C5 64°; C3-C4-C5-Cl6 53°; C3-C4-O7-C8 67°; C4-O7-C8-F9 -81°,1.20
5,O1-C2-C3-C4 -15°; C2-C3-C4-C5 162°; C3-C4-C5-Cl6 56°; C3-C4-O7-C8 146°; C4-O7-C8-F9 58°,1.39

17
O=CC[C@@H](CCl)OC(F)(F)F conformer 1, 0.00 kcal/mol
O -0.7563 -2.6742 -0.2602
C -1.3548 -1.9668 0.5148
C -1.0230 -0.5245 0.7692
C 0.0984 -0.0002 -0.1019
C -0.2235 0.0719 -1.5800
Cl -1.6952 1.0212 -1.9072
O 0.4109 1.3218 0.3867
C 1.7070 1.5582 0.6103
F 1.8432 2.8079 1.0058
F 2.2164 0.7583 1.5574
F 2.4617 1.3736 -0.4820
H -2.1971 -2.3670 1.1032
H -1.9249 0.0764 0.6384
H -0.7393 -0.4303 1.8203
H 0.9718 -0.6452 0.0032
H -0.3859 -0.9301 -1.9627
H 0.5905 0.5491 -2.1152

17
O=CC[C@@H](CCl)OC(F)(F)F conformer 2, 0.04 kcal/mol
O 0.7455 1.8779 -1.8817
C 0.1335 2.1925 -0.8887
C -0.2889 1.2287 0.1822
C 0.1749 -0.1920 -0.0679
C 1.6713 -0.3959 0.0106
Cl 2.3523 0.1602 1.5604
O -0.4362 -1.0472 0.9227
C -1.4317 -1.8174 0.4756
F -1.9159 -2.5075 1.4886
F -2.4309 -1.1035 -0.0660
F -1.0321 -2.6779 -0.4695
H -0.1661 3.2407 -0.7238
H 0.0763 1.5870 1.1466
H -1.3797 1.2540 0.2361
H -0.1317 -0.5116 -1.0648
H 2.1556 0.1641 -0.7820
H 1.9039 -1.4522 -0.0785

17
O=CC[C@@H](CCl)OC(F)(F)F conformer 3, 0.89 kcal/mol
O -0.8660 -1.6604 -2.0324
C -1.0244 -1.9603 -0.8740
C -0.6413 -1.0807 0.2835
C -0.0191 0.2405 -0.1370
C -1.0556 1.1833 -0.6999
Cl -0.3110 2.6543 -1.3569
O 0.5365 0.8754 1.0313
C 1.8635 0.7751 1.1741
F 2.2769 -0.5036 1.2026
F 2.2009 1.3432 2.3155
F 2.5384 1.3652 0.1889
H -1.4638 -2.9343 -0.6008
H -1.5241 -0.9153 0.9077
H 0.0630 -1.6404 0.9023
H 0.7623 0.0754 -0.8772
H -1.5888 0.6958 -1.5096
H -1.7473 1.4868 0.0821

17
O=CC[C@@H](CCl)OC(F)(F)F conformer 4, 1.20 kcal/mol
O -1.7563 1.5805 -1.4593
C -1.2784 0.5332 -1.8251
C -0.3062 -0.2843 -1.0223
C -0.0633 0.2723 0.3686
C -1.2839 0.2798 1.2617
Cl -2.0739 -1.3143 1.3626
O 0.9223 -0.4974 1.0875
C 2.1871 -0.4755 0.6527
F 2.3985 -1.3142 -0.3711
F 2.5733 0.7364 0.2362
F 2.9759 -0.8498 1.6432
H -1.5295 0.1188 -2.8157
H -0.6653 -1.3133 -0.9684
H 0.6230 -0.3133 -1.5954
H 0.2818 1.3045 0.3018
H -0.9928 0.5547 2.2701
H -2.0122 0.9818 0.8729

O=CC[C@@H](CCl)c1ccc(Cl)cc1:

conformer,shape,energy above the lowest (kcal/mol)
1,O1-C2-C3-C4 2°; C2-C3-C4-C5 69°; C3-C4-C5-Cl6 60°; C3-C4-C7-C8 -40°,0.00
2,O1-C2-C3-C4 -9°; C2-C3-C4-C5 166°; C3-C4-C5-Cl6 -63°; C3-C4-C7-C8 116°,0.01
3,O1-C2-C3-C4 2°; C2-C3-C4-C5 71°; C3-C4-C5-Cl6 -175°; C3-C4-C7-C8 -61°,0.92
4,O1-C2-C3-C4 7°; C2-C3-C4-C5 -58°; C3-C4-C5-Cl6 -60°; C3-C4-C7-C8 94°,0.98
5,O1-C2-C3-C4 132°; C2-C3-C4-C5 178°; C3-C4-C5-Cl6 -62°; C3-C4-C7-C8 131°,1.12